## Electron affinities of radicals, computed (isolated molecules, 298.15 K, ±0.02 eV)

radical: anion; electron affinity (eV)
- CC(C)C[N]C(=O)CN: CC(C)C[N-]C(=O)CN; 2.824
- CC(C)CNC(=O)[CH]N: CC(C)CNC(=O)[CH-]N; 1.065
- CC(C)CNC(=O)C[NH]: CC(C)CNC(=O)C[NH-]; 1.504
- CC(C)C[N]C(=O)CO: CC(C)C[N-]C(=O)CO; 3.083
- CC(C)CNC(=O)[CH]O: CC(C)CNC(=O)[CH-]O; 1.052
- CC(C)CNC(=O)C[O]: CC(C)CNC(=O)C[O-]; 2.587
- CC(C)CNC(=O)COS([O])(=O)=O: CC(C)CNC(=O)COS(=O)(=O)[O-]; 5.365
- CC(C)C[N]C(=O)COS(C)(=O)=O: CC(C)C[N-]C(=O)COS(C)(=O)=O; 3.420
- CC(C)CNC(=O)[CH]OS(C)(=O)=O: CC(C)CNC(=O)[CH-]OS(C)(=O)=O; 1.927
- [CH2]S(=O)(=O)OCC(=O)NCC(C)C: [CH2-]S(=O)(=O)OCC(=O)NCC(C)C; 2.917
- CC(C)C[N]C(=O)CS: CC(C)C[N-]C(=O)CS; 3.065
- CC(C)CNC(=O)[CH]S: CC(C)CNC(=O)[CH-]S; 1.849
- CC(C)CNC(=O)C[S]: CC(C)CNC(=O)C[S-]; 2.650
- CC(C)C[N]C(=O)CS(C)(=O)=O: CC(C)C[N-]C(=O)CS(C)(=O)=O; 3.435
- CC(C)CNC(=O)[CH]S(C)(=O)=O: CC(C)CNC(=O)[CH-]S(C)(=O)=O; 3.037
- [CH2]S(=O)(=O)CC(=O)NCC(C)C: [CH2-]S(=O)(=O)CC(=O)NCC(C)C; 2.690